# Geometry, computed (isolated molecules, Å, at the energy minimum)

23
C9H11NO2
C -0.131 -1.047 2.289
H 0.091 0.995 2.888
O 1.088 1.742 -2.377
H 0.222 -4.040 0.542
H 1.494 0.336 2.021
C 0.401 0.358 2.059
H 1.694 0.904 -0.059
H -1.986 1.994 -1.295
H -1.291 -3.108 0.647
C 0.622 1.104 -0.125
C 0.146 1.612 -1.397
C -0.344 -3.332 1.140
H -0.583 -3.763 2.113
H -1.220 -1.054 2.235
N -0.180 0.894 0.841
O 1.461 -1.844 0.700
H 0.139 -1.396 3.290
C 0.448 2.210 -3.474
C -1.074 1.996 -1.864
C -0.875 2.385 -3.221
C 0.433 -2.054 1.307
H 1.057 2.364 -4.344
H -1.612 2.744 -3.917
SMILES: CC(=O)CC/N=C/c1ccco1

49
C15H26F2N2O3S
F -0.260 1.279 5.354
F 1.440 1.980 4.176
H -2.055 -0.747 -0.538
C 1.929 -1.000 -5.441
H 1.440 -0.781 -1.656
C -0.591 1.374 0.165
C 1.547 -0.888 2.086
H 1.264 -0.424 -6.092
C 0.456 -0.701 -2.108
C -1.022 1.946 2.773
C -0.343 -1.852 3.437
C 0.581 0.936 4.339
H -1.771 -0.623 2.407
H 1.166 0.085 4.678
C -2.235 0.143 -1.148
C -0.588 0.966 -3.554
H -3.139 0.628 -0.790
H 0.220 -1.853 4.374
N -1.115 1.082 -1.134
C -0.213 0.675 3.064
O 0.083 0.263 0.672
C 0.610 -2.078 2.268
H -0.707 -0.417 -5.114
H 1.755 -2.067 -5.617
H 2.956 -0.759 -5.700
H -0.356 2.806 2.718
H 1.192 -2.987 2.423
H -1.051 -2.678 3.510
C 0.487 -1.095 -3.572
H -1.759 -0.366 4.142
H -1.573 1.429 -3.556
H 2.179 -1.023 1.207
H 1.466 1.254 1.830
N -0.648 -0.389 -4.106
H 0.751 1.440 -1.926
O 0.341 2.417 0.105
H 0.102 1.612 -4.104
H 2.217 -0.798 2.945
H -1.744 2.122 3.569
H -0.147 3.197 -0.177
C 0.779 0.412 1.914
H 0.380 -2.168 -3.758
C -0.069 0.757 -2.117
C -1.119 -0.545 3.276
S -1.995 1.854 1.256
H -2.398 -0.175 -2.176
O 1.752 -0.674 -4.083
H -0.225 -1.355 -1.570
H 0.033 -2.215 1.352
SMILES: CO[C@H]1C[C@H](N(C)[C@]2(O)O[C@@H]3CCCC[C@]3(C(F)F)CS2)CN1

49
C15H26F2N2O3S
H -6.038 0.623 -2.887
H -4.884 -0.727 -2.987
H 3.846 -3.614 2.136
C -1.878 1.088 -0.464
C -5.487 -0.122 -2.304
H -4.421 2.219 -2.382
H 4.688 -1.336 1.750
H -2.703 3.050 -0.888
S 1.721 2.114 1.052
C -1.850 0.260 -1.772
H 1.619 -3.538 2.881
H 3.405 -1.297 2.940
H -0.131 -2.153 1.401
H 3.116 0.606 -0.863
H 0.843 -1.341 2.601
C 0.894 -1.909 1.674
H 0.533 3.355 -0.973
O 0.621 -0.098 -0.014
C -3.825 1.487 -1.829
H 3.440 -3.125 0.510
O -4.704 0.490 -1.308
H 1.719 -1.714 -0.272
H 1.369 -3.970 1.205
C 1.739 -3.179 1.858
C 0.256 1.064 0.668
H -6.195 -0.775 -1.802
N -2.760 0.990 -2.658
H -3.691 2.112 0.239
F 4.018 -1.169 -0.892
C 2.846 -0.448 1.040
H 2.063 0.517 2.798
N -0.649 1.829 -0.134
H 3.571 1.219 2.205
O -0.361 0.675 1.864
C 1.511 -1.058 0.575
H -0.645 1.492 2.286
H -2.191 -0.757 -1.560
H -3.076 0.455 -3.454
F 4.810 0.560 0.178
H -2.071 0.425 0.371
C -0.040 2.487 -1.288
C -3.065 2.053 -0.647
C 3.226 -2.928 1.560
H -0.855 0.199 -2.205
H -0.834 2.820 -1.952
C 3.617 -1.490 1.885
C 2.615 0.796 1.902
C 3.652 -0.058 -0.189
H 0.617 1.821 -1.856
SMILES: CO[C@H]1C[C@H](N(C)[C@@]2(O)O[C@@H]3CCCC[C@]3(C(F)F)CS2)CN1

49
C15H26F2N2O3S
F -4.075 1.468 2.317
H -1.757 4.341 -0.215
N 3.075 -1.374 1.419
H 0.152 -3.714 -0.984
C 1.712 -0.849 1.334
H -2.445 1.044 -2.889
H 4.012 0.288 0.605
H 1.694 0.129 1.821
H -3.770 1.713 -1.945
H 1.010 -1.490 1.862
H -4.319 -0.073 1.084
N 0.452 -1.655 -0.763
C -1.697 0.068 1.515
C 1.367 -0.665 -0.174
C -3.945 0.952 1.064
H -3.357 3.626 -0.327
C -0.950 -1.365 -0.675
H -1.174 -2.219 -2.349
H 6.213 -0.247 1.004
H 6.808 -1.825 0.442
C -2.431 0.479 -0.848
C 0.769 -3.033 -0.408
F -4.772 1.680 0.263
C -2.500 1.017 0.600
H -2.076 0.097 2.535
C -2.700 1.506 -1.935
H -3.137 -0.346 -0.960
C 2.745 -0.708 -0.857
C -1.943 2.811 -1.730
H 5.673 -1.735 1.811
H -2.193 3.508 -2.531
C -2.290 3.403 -0.372
H -0.659 0.390 1.546
H -0.812 2.310 0.698
H 0.904 0.303 -0.334
O -1.110 -0.038 -1.060
H 3.058 -2.369 1.211
C -1.898 2.426 0.732
H 0.605 -3.244 0.655
O -1.653 -2.235 -1.510
S -1.763 -1.655 0.985
H -0.867 2.627 -1.787
C 3.753 -0.732 0.289
C 5.953 -1.298 0.853
H 2.896 0.131 -1.533
H -2.141 2.823 1.718
H 1.810 -3.229 -0.650
O 4.904 -1.419 -0.094
H 2.868 -1.624 -1.434
SMILES: CO[C@H]1C[C@@H](N(C)[C@]2(O)O[C@@H]3CCCC[C@]3(C(F)F)CS2)CN1

40
C13H17N5O3S2
H 3.779 -3.439 0.927
H 0.447 -1.428 2.498
H -2.075 2.502 1.248
C 1.765 1.255 -0.423
C -0.836 3.414 -0.239
H -1.218 4.415 -0.027
C -1.621 -2.503 -1.384
O 2.240 -3.998 -0.321
H -0.541 3.084 1.877
H 1.514 0.309 1.476
N -0.435 -1.324 2.013
C -2.364 -3.546 -1.873
H -3.010 -4.188 -1.298
H 1.814 2.440 -2.201
H 1.271 3.880 -0.023
C -0.485 -1.984 0.774
C 2.746 -3.276 0.673
C -0.403 1.179 0.924
N -1.431 -2.940 -3.797
C 0.766 -2.697 0.476
H 1.771 0.253 -0.863
O -2.487 0.096 2.048
O -0.532 0.614 3.495
H 2.812 1.536 -0.293
H 0.258 1.720 -1.901
C 1.098 2.219 -1.408
C -1.010 2.581 1.029
C -1.570 -1.964 -0.023
H -1.476 3.001 -1.024
S -0.794 -1.830 -2.703
C 0.584 3.525 -0.796
C 1.127 1.191 0.965
S -1.077 0.188 2.248
N 0.905 -3.614 -0.446
N -2.227 -3.764 -3.211
H 1.436 2.046 1.566
H -0.768 0.682 0.021
H 0.574 4.293 -1.570
N 1.909 -2.457 1.215
H -2.457 -1.471 0.351
SMILES: O=S(=O)(N/C(=C/c1cnns1)c1ncon1)C1CCCCCC1

40
C13H17N5O3S2
C 2.602 -0.588 0.804
H -0.237 1.922 2.340
H 3.609 1.300 0.633
H 0.314 1.157 3.814
H -3.097 -0.255 -3.230
H 3.965 1.699 3.061
C -0.929 2.768 -3.213
C 1.889 2.000 2.609
C -4.440 -2.575 -2.835
H -0.594 -0.367 2.018
H 2.970 0.317 3.451
C -2.721 -0.816 -2.385
S -2.807 -3.387 -1.162
N -1.561 1.648 -3.283
C -1.263 1.086 -2.058
N -0.502 1.828 -1.295
N -1.266 -0.741 -0.436
N -4.063 -4.401 -1.640
H 1.028 0.789 0.191
H -1.899 -1.348 0.067
H 1.922 2.523 1.650
H 2.955 -0.862 -0.191
O 0.193 -2.568 0.362
H 2.655 -1.485 1.424
C 1.134 -0.156 0.725
H -5.010 -2.019 -3.562
C 0.459 -0.096 2.097
C 0.545 1.282 2.754
S 0.302 -1.321 -0.330
O 0.859 -1.242 -1.643
C 3.527 0.490 1.364
H 0.922 -0.854 2.730
C 3.125 1.102 2.705
C -3.321 -2.115 -2.174
O -0.268 2.965 -2.073
H 1.939 2.778 3.373
H -0.874 3.548 -3.953
N -4.821 -3.838 -2.515
H 4.523 0.052 1.450
C -1.765 -0.222 -1.645
SMILES: O=S(=O)(N/C(=C\c1cnns1)c1ncon1)C1CCCCCC1